## Calculated electron affinities of radicals (gas phase, 298.15 K, from a machine-learned potential, ±2 kJ/mol)

radical: anion; electron affinity (kJ/mol)
[CH2]C(=O)c1coc(O)n1: [CH2-]C(=O)c1coc(O)n1; 203
[CH2]C(=O)OCC=NCC=O: [CH2-]C(=O)OCC=NCC=O; 207
CC(=O)OCC=N[CH]C=O: CC(=O)OCC=N[CH-]C=O; 219
CC(=O)c1coc([O])n1: CC(=O)c1coc([O-])n1; 289
COC(=O)c1cccc(C(=O)[CH]C#N)c1: COC(=O)c1cccc(C(=O)[CH-]C#N)c1; 305